# Computed heats of reaction (isolated molecules, 298.15 K, ±0.7 kcal/mol)

reaction: type; reaction enthalpy (kcal/mol)
C=CCc1ccc(Oc2ccccc2)cc1 + Cl -> CC(Cl)Cc1ccc(Oc2ccccc2)cc1: addition of hydrogen chloride to the C=C bond; -18.2
C=CCc1ccc(Oc2ccccc2)cc1 + O -> CC(O)Cc1ccc(Oc2ccccc2)cc1: addition of water to the C=C bond; -13.9
C=CCc1ccc(Oc2ccccc2)cc1 + O -> OCCCc1ccc(Oc2ccccc2)cc1: addition of water to the C=C bond; -9.1
C=CCc1ccc(Oc2ccccc2)cc1 + Br -> CC(Br)Cc1ccc(Oc2ccccc2)cc1: addition of hydrogen bromide to the C=C bond; -20.1
O=C(CC1CO1)OP(=O)(O)O + ClCl -> O=C(CC1OC1Cl)OP(=O)(O)O + Cl: chlorination of a saturated carbon; -30.0
O=C(CC1CO1)OP(=O)(O)O + C -> CC(=O)OP(=O)(O)O + CC1CO1: exchange of groups with methane; 0.8
O=C(CC1CO1)OP(=O)(O)O + ClCl -> O=C(OP(=O)(O)O)C(Cl)C1CO1 + Cl: chlorination of a saturated carbon; -23.8
O=C(CC1CO1)OP(=O)(O)O + O -> O=C(CC(O)CO)OP(=O)(O)O: opening of the epoxide with water; -24.7
N#CC(F)c1csnn1 + O[N+](=O)[O-] -> N#CC(F)c1nnsc1[N+](=O)[O-] + O: nitration of the aromatic ring with nitric acid; -14.8
N#CC(F)c1csnn1 + ClCl -> N#CC(F)c1nnsc1Cl + Cl: chlorination of the aromatic ring; -21.8
N#CC(F)c1csnn1 + C -> CC#N + FCc1csnn1: exchange of groups with methane; -4.7
N#CC(F)c1csnn1 + ClCl -> N#CC(F)(Cl)c1csnn1 + Cl: chlorination of a saturated carbon; -23.2
OCc1cc(Cc2ccccc2)[nH]n1 + C -> Cc1cc(CO)n[nH]1 + Cc1ccccc1: exchange of groups with methane; 2.8
OCc1cc(Cc2ccccc2)[nH]n1 + C -> CO + Cc1cc(Cc2ccccc2)[nH]n1: exchange of groups with methane; 5.0
OCc1cc(Cc2ccccc2)[nH]n1 + ClCl -> OC(Cl)c1cc(Cc2ccccc2)[nH]n1 + Cl: chlorination of a saturated carbon; -33.6
OCc1cc(Cc2ccccc2)[nH]n1 + ClCl -> OCc1n[nH]c(Cc2ccccc2)c1Cl + Cl: chlorination of the aromatic ring; -27.4
CC(CC[N+](=O)[O-])C(=O)O + CN -> CNC(=O)C(C)CC[N+](=O)[O-] + O: condensation of the acid with methylamine; -6.2
CC(CC[N+](=O)[O-])C(=O)O + ClCl -> CC(C(=O)O)C(Cl)C[N+](=O)[O-] + Cl: chlorination of a saturated carbon; -26.4
CC(CC[N+](=O)[O-])C(=O)O + 3 [H][H] -> CC(CCN)C(=O)O + 2 O: reduction of the nitro group with hydrogen; -102.9
CC(CC[N+](=O)[O-])C(=O)O + C -> CCC(C)C(=O)O + C[N+](=O)[O-]: exchange of groups with methane; 5.3
COP(=O)(O)OCc1ccccc1 + O -> CO + O=P(O)(O)OCc1ccccc1: hydrolysis of the phosphate; 3.4
COP(=O)(O)OCc1ccccc1 + O -> COP(=O)(O)O + OCc1ccccc1: hydrolysis of the phosphate; 3.4
COP(=O)(O)OCc1ccccc1 + C -> COP(=O)(O)OC + Cc1ccccc1: exchange of groups with methane; 4.9
COP(=O)(O)OCc1ccccc1 + O[N+](=O)[O-] -> COP(=O)(O)OCc1cccc([N+](=O)[O-])c1 + O: nitration of the aromatic ring with nitric acid; -30.1